**Computed geometry of NC/N=C\Br, C2H5BrN2 (isolated molecules, Å, at the energy minimum)**

10
NC/N=C\Br
C 0.405 -0.477 1.648
H 1.150 -0.642 2.413
N 0.118 0.567 -1.779
Br -1.367 -0.875 2.316
H 0.779 -0.100 -2.154
H -0.913 -0.816 -0.636
C -0.373 0.123 -0.506
N 0.674 -0.084 0.497
H 0.607 1.446 -1.682
H -1.079 0.858 -0.118

Rotational constants (GHz): 10.924, 1.320, 1.193